Bond dissociation enthalpies of C1CON(C2CC2)C1 (calculated, gas phase, 298.15 K, ±1.9 kJ/mol)

bond,radicals formed,bond dissociation enthalpy (kJ/mol)
C-H,[CH]1CC1N1CCCO1 + [H],461
C-H,C1CON([C]2CC2)C1 + [H],424
C-H,[CH]1CON(C2CC2)C1 + [H],416
C-H,[CH]1CCON1C1CC1 + [H],395
C-H,[CH]1CCN(C2CC2)O1 + [H],394
C-N,C1C[N]OC1 + [CH]1CC1,317